**Reaction energies (calculated, isolated molecules, 298.15 K, ±0.02 eV)**

| reaction | type | heat of reaction (eV) |
| --- | --- | --- |
| CCC(N)CC(C)C + methane, C -> ethane, CC + CC(C)CC(C)N | exchange of groups with methane | 0.097 |
| CCC(N)CC(C)C + chlorine, ClCl -> CC(C)CC(N)C(C)Cl + hydrogen chloride, Cl | chlorination of a saturated carbon | -1.395 |
| CCC(N)CC(N)=O + methane, C -> CCC(N)CC + formamide, NC=O | exchange of groups with methane | 0.491 |
| CCC(N)CC(N)=O + chlorine, ClCl -> CCC(N)(Cl)CC(N)=O + hydrogen chloride, Cl | chlorination of a saturated carbon | -1.545 |
| CCC(N)CC1CC1 + hydrogen, [H][H] -> CCCCC(N)CC | opening of the three-membered ring with hydrogen | -1.518 |
| CCC(N)CC1CC1 + hydrogen, [H][H] -> CCC(N)CC(C)C | opening of the three-membered ring with hydrogen | -1.611 |
| CCC(N)CCN + methane, C -> 2 CCCN | exchange of groups with methane | 0.276 |
| CCC(N)CCN + chlorine, ClCl -> NCCC(N)CCCl + hydrogen chloride, Cl | chlorination of a saturated carbon | -1.194 |